## Electron affinities of radicals, computed (gas phase, 298.15 K, machine-learned potential, ±0.5 kcal/mol)

| radical | anion | electron affinity (kcal/mol) |
| --- | --- | --- |
| [NH]C(=O)c1cc2ccccc2o1 | [NH-]C(=O)c1cc2ccccc2o1 | 74.4 |
| C=C(C)C(=O)[C]1CC1 | C=C(C)C(=O)[C-]1CC1 | 41.6 |
| CC[C](N)C(=O)NCC(C)C | CC[C-](N)C(=O)NCC(C)C | 22.7 |
| CCC([NH])C(=O)NCC(C)C | CCC([NH-])C(=O)NCC(C)C | 37.2 |
| CCC(N)C(=O)[N]CC(C)C | CCC(N)C(=O)[N-]CC(C)C | 66.2 |
| [NH]c1ccc(C(=O)Cc2cccs2)cc1 | [NH-]c1ccc(C(=O)Cc2cccs2)cc1 | 57.0 |
| Nc1ccc(C(=O)[CH]c2cccs2)cc1 | Nc1ccc(C(=O)[CH-]c2cccs2)cc1 | 45.6 |
| COCC1=C[N]c2ccccc21 | COCc1c[n-]c2ccccc12 | 59.2 |
| [CH2]S(=O)(=O)c1cc(C=C)ccn1 | C=Cc1ccnc(S([CH2-])(=O)=O)c1 | 55.3 |